Calculated conformers (isolated molecules, atoms numbered as in the SMILES, hydrogens last, machine-learned potential, ±0.4 kJ/mol)

COc1ccc([C@@H]2N[C@@H]2F)cc1:

| conformer | shape | energy above the lowest (kJ/mol) |
| --- | --- | --- |
| 1 | C1-O2-C3-C4 0°; C5-C6-C7-N8 14° | 0.0 |
| 2 | C1-O2-C3-C4 -1°; C5-C6-C7-N8 117° | 10.8 |

COc1ccc([C@@H]2N[C@H]2F)cc1:

| conformer | shape | energy above the lowest (kJ/mol) |
| --- | --- | --- |
| 1 | C1-O2-C3-C4 0°; C5-C6-C7-N8 10° | 0.0 |
| 2 | C1-O2-C3-C4 0°; C5-C6-C7-N8 -167° | 0.3 |
| 3 | C1-O2-C3-C4 0°; C5-C6-C7-N8 125° | 4.9 |
| 4 | C1-O2-C3-C4 180°; C5-C6-C7-N8 123° | 5.0 |

COc1ccc([C@@H]2N[C@@H]2O)cc1:

| conformer | shape | energy above the lowest (kJ/mol) |
| --- | --- | --- |
| 1 | C1-O2-C3-C4 -180°; C5-C6-C7-N8 178°; N8-C9-O10-H21 -50° | 0.0 |
| 2 | C1-O2-C3-C4 -1°; C5-C6-C7-N8 178°; N8-C9-O10-H21 -49° | 0.8 |
| 3 | C1-O2-C3-C4 180°; C5-C6-C7-N8 148°; N8-C9-O10-H21 -75° | 12.7 |
| 4 | C1-O2-C3-C4 179°; C5-C6-C7-N8 -37°; N8-C9-O10-H21 -75° | 12.8 |

COc1ccc([C@@H]2N[C@H]2O)cc1:

| conformer | shape | energy above the lowest (kJ/mol) |
| --- | --- | --- |
| 1 | C1-O2-C3-C4 180°; C5-C6-C7-N8 -172°; N8-C9-O10-H21 -89° | 0.0 |
| 2 | C1-O2-C3-C4 -179°; C5-C6-C7-N8 13°; N8-C9-O10-H21 -89° | 0.2 |
| 3 | C1-O2-C3-C4 0°; C5-C6-C7-N8 123°; N8-C9-O10-H21 5° | 2.0 |
| 4 | C1-O2-C3-C4 0°; C5-C6-C7-N8 -59°; N8-C9-O10-H21 4° | 2.3 |

COc1ccc([C@@H]2N[C@@H]2OC)cc1:

| conformer | shape | energy above the lowest (kJ/mol) |
| --- | --- | --- |
| 1 | C1-O2-C3-C4 -180°; C5-C6-C7-N8 -168°; N8-C9-O10-C11 -154° | 0.0 |
| 2 | C1-O2-C3-C4 1°; C5-C6-C7-N8 11°; N8-C9-O10-C11 74° | 0.1 |
| 3 | C1-O2-C3-C4 -1°; C5-C6-C7-N8 -169°; N8-C9-O10-C11 73° | 0.3 |
| 4 | C1-O2-C3-C4 -180°; C5-C6-C7-N8 17°; N8-C9-O10-C11 -153° | 0.5 |

COc1ccc([C@@H]2N[C@H]2OC)cc1:

| conformer | shape | energy above the lowest (kJ/mol) |
| --- | --- | --- |
| 1 | C1-O2-C3-C4 -179°; C5-C6-C7-N8 -170°; N8-C9-O10-C11 160° | 0.0 |
| 2 | C1-O2-C3-C4 -2°; C5-C6-C7-N8 10°; N8-C9-O10-C11 -85° | 0.1 |
| 3 | C1-O2-C3-C4 -1°; C5-C6-C7-N8 -166°; N8-C9-O10-C11 159° | 0.5 |
| 4 | C1-O2-C3-C4 1°; C5-C6-C7-N8 123°; N8-C9-O10-C11 -75° | 3.7 |
| 5 | C1-O2-C3-C4 179°; C5-C6-C7-N8 121°; N8-C9-O10-C11 -75° | 3.8 |